Computed conformers (gas phase, atoms numbered as in the SMILES, hydrogens last, ±0.4 kJ/mol):

c1cnc(CN[C@@H]2CC[C@@H]3CCCCCC[C@@H]3C2)cn1

conformer  shape                                                                                                               energy above the lowest (kJ/mol)
1          N3-C4-C5-N6 51°; C4-C5-N6-C7 60°; C5-N6-C7-C8 -165°; N6 on C7 equatorial; C11 on C10 axial; C16 on C17 equatorial   0.00
2          N3-C4-C5-N6 -94°; C4-C5-N6-C7 58°; C5-N6-C7-C8 -171°; N6 on C7 equatorial; C11 on C10 axial; C16 on C17 equatorial  4.18
3          N3-C4-C5-N6 71°; C4-C5-N6-C7 60°; C5-N6-C7-C8 -96°; N6 on C7 equatorial; C11 on C10 axial; C16 on C17 equatorial    7.72
4          N3-C4-C5-N6 90°; C4-C5-N6-C7 -179°; C5-N6-C7-C8 -63°; N6 on C7 equatorial; C11 on C10 axial; C16 on C17 equatorial  11.70
5          N3-C4-C5-N6 119°; C4-C5-N6-C7 -102°; C5-N6-C7-C8 -165°; N6 on C7 axial; C11 on C10 equatorial; C16 on C17 axial     13.60

c1cnc(CN[C@@H]2CC[C@H]3CCCCCC[C@@H]3C2)cn1

conformer  shape                                                                                                                     energy above the lowest (kJ/mol)
1          N3-C4-C5-N6 45°; C4-C5-N6-C7 -164°; C5-N6-C7-C8 -71°; N6 on C7 equatorial; C11 on C10 equatorial; C16 on C17 equatorial   0.00
2          N3-C4-C5-N6 96°; C4-C5-N6-C7 179°; C5-N6-C7-C8 -172°; N6 on C7 equatorial; C11 on C10 equatorial; C16 on C17 equatorial   4.42
3          N3-C4-C5-N6 51°; C4-C5-N6-C7 60°; C5-N6-C7-C8 -166°; N6 on C7 equatorial; C11 on C10 equatorial; C16 on C17 equatorial    4.55
4          N3-C4-C5-N6 -50°; C4-C5-N6-C7 167°; C5-N6-C7-C8 -168°; N6 on C7 equatorial; C11 on C10 equatorial; C16 on C17 equatorial  4.79
5          N3-C4-C5-N6 147°; C4-C5-N6-C7 -72°; C5-N6-C7-C8 -65°; N6 on C7 equatorial; C11 on C10 equatorial; C16 on C17 equatorial   6.29